Acidities of CCc1ccc(OP(=O)(O)O)o1 (calculated, isolated molecules, 298.15 K, machine-learned potential, ±0.5 kcal/mol):

ion formed	atom	deprotonation enthalpy (kcal/mol)
CCc1ccc(OP(=O)([O-])O)o1	O	320.1